Isomers (calculated, isolated molecules, 298.15 K)

C8H13Br2NO2 (±0.01 eV)

isomer: enthalpy above the lowest of these (eV)
COC(=O)[C@H]1C[C@H](Br)CC[C@H](Br)N1: 0.000
COC(=O)[C@H]1C[C@@H](Br)CC[C@H](Br)N1: 0.009
COC(=O)[C@H]1C[C@H](Br)CC[C@@H](Br)N1: 0.098
COC(=O)[C@H]1C[C@@H](Br)CC[C@@H](Br)N1: 0.247

C10H20N4O3S2Si (±0.013 eV)

C[Si](C)(CS)c1n[nH]c2c1CN[C@H](S(N)(=O)=O)[C@H]2CO: 0.000
C[Si](C)(CS)c1n[nH]c2c1CN[C@H](S(N)(=O)=O)[C@@H]2CO: 0.000

C7H13NO3 (±0.02 eV)

COC(=O)N1CC[C@H](CO)C1: 0.000
COC(=O)N1CC[C@H](OC)C1: 0.347
CC(=O)ON1CC[C@H](CO)C1: 1.535
CON1CC[C@H](OC(C)=O)C1: 1.804
CO[C@H]1CCN(OC(C)=O)C1: 2.013

C11H14N2O2 (±0.03 eV)

COc1ccc(N2C[C@H]2NC(C)=O)cc1: 0.000
COc1ccc([C@H]2C[N@]2NC(C)=O)cc1: 0.868
O=[N+]([O-])[C@@H]1CC[C@H](c2ccncc2)CC1: 1.149
N[C@H]1CC[C@@H](c2ccc([N+](=O)[O-])cc2)C1: 1.264
NC[C@H]1CC[C@@H]1c1ccc([N+](=O)[O-])cc1: 2.121
CN(C)[C@H]1C[C@@H]1c1ccc([N+](=O)[O-])cc1: 2.593

C6H13NO (±0.016 eV)

CN[C@H]1CCCCO1: 0.000
CC[C@H]1CNCCO1: 0.096
CC(C)(C)[C@H]1O[C@@H]1N: 0.355

C5H7F5O3 (±0.01 eV)

O[C@@H](CC(F)F)[C@H](O)OC(F)(F)F: 0.000
O[C@H](CC(F)F)[C@H](O)OC(F)(F)F: 0.048

C7H13ClN2O (±0.009 eV)

NC[C@]1(/C=N/O)CC[C@@H](Cl)C1: 0.000
NC[C@]1(/C=N/O)CC[C@H](Cl)C1: 0.041
NC[C@]1(/C=N\O)CC[C@H](Cl)C1: 0.102
NC[C@]1(/C=N\O)CC[C@@H](Cl)C1: 0.110

C4H5ClO3 (±0.016 eV)

O=C(O)CCC(=O)Cl: 0.000
O=C[C@H](CCl)C(=O)O: 0.698
O=C(/C=C/Cl)OCO: 1.192
O=C(/C=C/CCl)OO: 3.527